Bond lengths and angles, calculated (isolated molecules, atoms numbered as in the SMILES, hydrogens last):

**C#CN1C[C@]2(CCO)[C@@H](C(=O)O)[C@H](NO)[C@H]3CNCO[C@]312**

| bond | length (Å) |
| --- | --- |
| C1#C2 | 1.209 |
| C2-N3 | 1.348 |
| N3-C4 | 1.533 |
| C4-C5 | 1.550 |
| C5-C6 | 1.578 |
| C6-C7 | 1.521 |
| C7-O8 | 1.415 |
| C5-C9 | 1.520 |
| C9-C10 | 1.516 |
| C10=O11 | 1.205 |
| C10-O12 | 1.336 |
| C9-C13 | 1.594 |
| C13-N14 | 1.458 |
| N14-O15 | 1.432 |
| C13-C16 | 1.548 |
| C16-C17 | 1.515 |
| C17-N18 | 1.486 |
| N18-C19 | 1.438 |
| C19-O20 | 1.489 |
| O20-C21 | 1.420 |
| C21-N3 | 1.520 |
| C21-C5 | 1.529 |
| C21-C16 | 1.542 |
| C1-H22 | 1.061 |
| C4-H23 | 1.081 |
| C4-H24 | 1.087 |
| C6-H25 | 1.090 |
| C6-H26 | 1.091 |
| C7-H27 | 1.089 |
| C7-H28 | 1.095 |
| O8-H29 | 0.965 |
| C9-H30 | 1.096 |
| O12-H31 | 0.981 |
| C13-H32 | 1.085 |
| N14-H33 | 1.018 |
| O15-H34 | 0.960 |
| C16-H35 | 1.093 |
| C17-H36 | 1.089 |
| C17-H37 | 1.089 |
| N18-H38 | 1.010 |
| C19-H39 | 1.084 |
| C19-H40 | 1.090 |

| angle | value (degrees) |
| --- | --- |
| C1-C2-N3 | 176.8 |
| C2-N3-C4 | 119.9 |
| C2-N3-C21 | 121.0 |
| C4-N3-C21 | 84.8 |
| N3-C4-C5 | 83.5 |
| C4-C5-C6 | 105.7 |
| C4-C5-C9 | 144.0 |
| C4-C5-C21 | 83.9 |
| C6-C5-C9 | 105.5 |
| C6-C5-C21 | 110.2 |
| C9-C5-C21 | 101.7 |
| C5-C6-C7 | 116.8 |
| C6-C7-O8 | 113.5 |
| C5-C9-C10 | 117.3 |

**C#CN1C[C@]2(CCO)[C@@H](C(=O)O)[C@H](NO)[C@H]3CNCO[C@@]312**

| bond | length (Å) |
| --- | --- |
| C1#C2 | 1.207 |
| C2-N3 | 1.344 |
| N3-C4 | 1.471 |
| C4-C5 | 1.549 |
| C5-C6 | 1.520 |
| C6-C7 | 1.514 |
| C7-O8 | 1.424 |
| C5-C9 | 1.548 |
| C9-C10 | 1.506 |
| C10=O11 | 1.207 |
| C10-O12 | 1.345 |
| C9-C13 | 1.565 |
| C13-N14 | 1.462 |
| N14-O15 | 1.442 |
| C13-C16 | 1.536 |
| C16-C17 | 1.529 |
| C17-N18 | 1.459 |
| N18-C19 | 1.424 |
| C19-O20 | 1.442 |
| O20-C21 | 1.391 |
| C21-N3 | 1.475 |
| C21-C5 | 1.578 |
| C21-C16 | 1.520 |
| C1-H22 | 1.060 |
| C4-H23 | 1.092 |
| C4-H24 | 1.090 |
| C6-H25 | 1.093 |
| C6-H26 | 1.087 |
| C7-H27 | 1.093 |
| C7-H28 | 1.094 |
| O8-H29 | 0.958 |
| C9-H30 | 1.088 |
| O12-H31 | 0.966 |
| C13-H32 | 1.091 |
| N14-H33 | 1.018 |
| O15-H34 | 0.959 |
| C16-H35 | 1.092 |
| C17-H36 | 1.089 |
| C17-H37 | 1.092 |
| N18-H38 | 1.013 |
| C19-H39 | 1.085 |
| C19-H40 | 1.092 |

| angle | value (degrees) |
| --- | --- |
| C1-C2-N3 | 177.5 |
| C2-N3-C4 | 124.1 |
| C2-N3-C21 | 123.7 |
| C4-N3-C21 | 93.3 |
| N3-C4-C5 | 89.1 |
| C4-C5-C6 | 113.2 |
| C4-C5-C9 | 111.7 |
| C4-C5-C21 | 86.5 |
| C6-C5-C9 | 119.0 |
| C6-C5-C21 | 117.7 |
| C9-C5-C21 | 104.1 |
| C5-C6-C7 | 112.7 |
| C6-C7-O8 | 108.0 |
| C5-C9-C10 | 116.0 |

**COc1cc(C(F)F)ccc1[C@](C)(CN)Oc1ccns1**

| bond | length (Å) |
| --- | --- |
| C1-O2 | 1.418 |
| O2-C3 | 1.353 |
| C3:C4 | 1.391 |
| C4:C5 | 1.392 |
| C5-C6 | 1.501 |
| C6-F7 | 1.356 |
| C6-F8 | 1.360 |
| C5:C9 | 1.384 |
| C9:C10 | 1.391 |
| C10:C11 | 1.392 |
| C11-C12 | 1.519 |
| C12-C13 | 1.522 |
| C12-C14 | 1.542 |
| C14-N15 | 1.449 |
| C12-O16 | 1.449 |
| O16-C17 | 1.339 |
| C17:C18 | 1.373 |
| C18:C19 | 1.411 |
| C19:N20 | 1.318 |
| N20:S21 | 1.652 |
| C11:C3 | 1.412 |
| S21:C17 | 1.733 |
| C1-H22 | 1.091 |
| C1-H23 | 1.084 |
| C1-H24 | 1.091 |
| C4-H25 | 1.078 |
| C6-H26 | 1.090 |
| C9-H27 | 1.079 |
| C10-H28 | 1.079 |
| C13-H29 | 1.088 |
| C13-H30 | 1.089 |
| C13-H31 | 1.088 |
| C14-H32 | 1.087 |
| C14-H33 | 1.091 |
| N15-H34 | 1.011 |
| N15-H35 | 1.010 |
| C18-H36 | 1.078 |
| C19-H37 | 1.081 |

| angle | value (degrees) |
| --- | --- |
| C1-O2-C3 | 117.7 |
| O2-C3-C4 | 122.6 |
| O2-C3-C11 | 117.1 |
| C4-C3-C11 | 120.4 |
| C3-C4-C5 | 120.2 |
| C4-C5-C6 | 119.0 |
| C4-C5-C9 | 120.4 |
| C6-C5-C9 | 120.6 |
| C5-C6-F7 | 110.7 |
| C5-C6-F8 | 110.5 |
| F7-C6-F8 | 107.4 |
| C5-C9-C10 | 119.0 |
| C9-C10-C11 | 122.3 |
| C10-C11-C12 | 120.8 |